# Computed conformers (isolated molecules, atoms numbered as in the SMILES, hydrogens last, ±0.1 kcal/mol)

## C/C(=C/c1ccncc1)[S@@](C)=O

{"conformer": "1", "shape": "C2-C3-C4-C5 -131°; C1-C2-S10-C11 -94°", "delta_e_kcal_per_mol": 0.00}
{"conformer": "2", "shape": "C2-C3-C4-C5 153°; C1-C2-S10-C11 117°", "delta_e_kcal_per_mol": 3.11}
{"conformer": "3", "shape": "C2-C3-C4-C5 -56°; C1-C2-S10-C11 60°", "delta_e_kcal_per_mol": 3.71}

## C/C(=C\c1ccncc1)[S@@](C)=O

{"conformer": "1", "shape": "C2-C3-C4-C5 -31°; C1-C2-S10-C11 69°", "delta_e_kcal_per_mol": 0.00}
{"conformer": "2", "shape": "C2-C3-C4-C5 -150°; C1-C2-S10-C11 -71°", "delta_e_kcal_per_mol": 1.07}

## C/C(=C\c1ccncc1)c1ccco1

{"conformer": "1", "shape": "C2-C3-C4-C5 -36°; C1-C2-C10-C11 163°", "delta_e_kcal_per_mol": 0.00}
{"conformer": "2", "shape": "C2-C3-C4-C5 90°; C1-C2-C10-C11 0°", "delta_e_kcal_per_mol": 0.10}

## CC(=O)/C(C)=C/Br

{"conformer": "1", "shape": "C1-C2-C4-C5 -180°", "delta_e_kcal_per_mol": 0.00}
{"conformer": "2", "shape": "C1-C2-C4-C5 3°", "delta_e_kcal_per_mol": 1.69}

## CC(=O)/C(C)=C/C(F)(F)F

{"conformer": "1", "shape": "C1-C2-C4-C5 -180°; C4-C6-C7-F8 61°", "delta_e_kcal_per_mol": 0.00}
{"conformer": "2", "shape": "C1-C2-C4-C5 8°; C4-C6-C7-F8 61°", "delta_e_kcal_per_mol": 1.55}

## CC(=O)/C(C)=C/C(F)F

{"conformer": "1", "shape": "C1-C2-C4-C5 180°; C4-C6-C7-F8 -125°", "delta_e_kcal_per_mol": 0.00}
{"conformer": "2", "shape": "C1-C2-C4-C5 11°; C4-C6-C7-F8 130°", "delta_e_kcal_per_mol": 2.41}
{"conformer": "3", "shape": "C1-C2-C4-C5 5°; C4-C6-C7-F8 -60°", "delta_e_kcal_per_mol": 2.99}